# Electron affinities of radicals (computed, isolated molecules, 298.15 K, machine-learned potential, ±2 kJ/mol)

radical: anion, electron affinity (kJ/mol)
CS(=O)(=O)[C]1CCC(CO)C1: CS(=O)(=O)[C-]1CCC(CO)C1, 182
[CH2]S(=O)(=O)C1CCC(CO)C1: [CH2-]S(=O)(=O)C1CCC(CO)C1, 242
CS(=O)(=O)C1CCC(C[O])C1: CS(=O)(=O)C1CCC(C[O-])C1, 255
COC(=O)C=CC(=O)[CH]Br: COC(=O)C=CC(=O)[CH-]Br, 266